Effects of one substituent (computed, gas phase, 298.15 K, from a machine-learned potential, ±0.02 eV):

**Bond dissociation enthalpy**

substituent: molecule | product | bond dissociation enthalpy (eV)
- tert-butyl: CN(C)c1cnc(C(C)(C)C)nc1 | CN(C)c1[c]nc(C(C)(C)C)nc1 + [H] | 4.471
- isopropyl: CC(C)c1ncc(N(C)C)cn1 | CC(C)c1n[c]c(N(C)C)cn1 + [H] | 4.479
- phenyl: CN(C)c1cnc(-c2ccccc2)nc1 | CN(C)c1[c]nc(-c2ccccc2)nc1 + [H] | 4.483
- methoxycarbonyl: COC(=O)c1ncc(N(C)C)cn1 | COC(=O)c1n[c]c(N(C)C)cn1 + [H] | 4.497
- methoxy: COc1ncc(N(C)C)cn1 | COc1n[c]c(N(C)C)cn1 + [H] | 4.506
- trifluoromethyl: CN(C)c1cnc(C(F)(F)F)nc1 | CN(C)c1[c]nc(C(F)(F)F)nc1 + [H] | 4.549
- cyano: CN(C)c1cnc(C#N)nc1 | CN(C)c1[c]nc(C#N)nc1 + [H] | 4.555
- fluoro: CN(C)c1cnc(F)nc1 | CN(C)c1[c]nc(F)nc1 + [H] | 4.581

substituent: molecule | product | bond dissociation enthalpy (eV)
- isopropyl: C=CCCCC(C)C | C=CC[CH]CC(C)C + [H] | 4.276
- methyl: C=CCCCC | C=CC[CH]CC + [H] | 4.304
- cyclopropyl: C=CCCCC1CC1 | C=CC[CH]CC1CC1 + [H] | 4.312
- acetamido: C=CCCCNC(C)=O | C=CC[CH]CNC(C)=O + [H] | 4.322
- trifluoromethyl: C=CCCCC(F)(F)F | C=CC[CH]CC(F)(F)F + [H] | 4.333
- cyanomethyl: C=CCCCCC#N | C=CC[CH]CCC#N + [H] | 4.333
- carboxy: C=CCCCC(=O)O | C=CC[CH]CC(=O)O + [H] | 4.337
- methoxy: C=CCCCOC | C=CC[CH]COC + [H] | 4.356

**Deprotonation enthalpy**

substituent: molecule | product | deprotonation enthalpy (eV)
- acetamido: CC(=O)Nc1cccc2cc(C)[nH]c12 | CC(=O)Nc1cccc2cc(C)[n-]c12 | 14.855
- bromo: Cc1cc2cccc(Br)c2[nH]1 | Cc1cc2cccc(Br)c2[n-]1 | 14.982
- formyl: Cc1cc2cccc(C=O)c2[nH]1 | Cc1cc2cccc(C=O)c2[n-]1 | 14.994
- vinyl: C=Cc1cccc2cc(C)[nH]c12 | C=Cc1cccc2cc(C)[n-]c12 | 15.013
- acetyl: CC(=O)c1cccc2cc(C)[nH]c12 | CC(=O)c1cccc2cc(C)[n-]c12 | 15.035
- fluoro: Cc1cc2cccc(F)c2[nH]1 | Cc1cc2cccc(F)c2[n-]1 | 15.041
- benzyl: Cc1cc2cccc(Cc3ccccc3)c2[nH]1 | Cc1cc2cccc(Cc3ccccc3)c2[n-]1 | 15.056
- ethynyl: C#Cc1cccc2cc(C)[nH]c12 | C#Cc1cccc2cc(C)[n-]c12 | 15.085